# Geometry and vibrations (computed, isolated molecules, Å, at the energy minimum)

## CSCNc1cccc(Cc2ccccc2)c1, C15H17NS

Vibrational wavenumbers, cm⁻¹: 23, 30, 35, 45, 56, 82, 166, 191, 210, 214, 234, 267, 313, 337, 380, 409, 441, 468, 488, 516, 554, 566, 628, 636, 647, 686, 704, 712, 733, 751, 778, 789, 829, 859, 872, 883, 885, 928, 933, 972, 980, 983, 987, 1004, 1012, 1019, 1036, 1050, 1092, 1098, 1122, 1171, 1180, 1189, 1198, 1199, 1228, 1248, 1287, 1300, 1318, 1337, 1352, 1359, 1362, 1365, 1470, 1472, 1480, 1483, 1486, 1491, 1515, 1532, 1555, 1632, 1642, 1651, 1660, 3043, 3045, 3078, 3091, 3134, 3137, 3148, 3168, 3169, 3169, 3181, 3185, 3189, 3194, 3199, 3207, 3581
Zero-point energy: 746.0 kJ/mol
Entropy at 298.15 K (vibrations below 60 cm^-1 counted as 60): 536.0 J/(mol K)
Rotational constants (GHz): 0.524, 0.362, 0.252

34
CSCNc1cccc(Cc2ccccc2)c1 C15H17NS
C -2.7218 0.5595 0.8926
C -3.0629 -0.6213 1.5487
H 0.5699 -4.1490 -1.1067
S 1.7754 -3.0263 0.5449
C -1.1915 -0.6837 -0.4886
C -1.5031 -1.8640 0.1836
C 0.6970 2.3199 0.5404
H -1.1067 -3.7980 0.5341
H -3.7952 -0.6034 2.3439
H -1.6063 1.7349 -1.8930
H 0.5849 1.5960 -2.7601
H -0.4544 -0.6834 -1.2795
H 3.0264 1.8479 -2.4965
H 0.0431 2.4384 1.3954
C -2.4589 -1.8198 1.2069
C 0.9999 1.8374 -1.7895
C 1.7517 -1.2648 0.9412
H 2.4800 2.7145 1.6606
H 3.9840 2.4099 -0.2841
H 0.5692 -2.4287 -1.4483
H -1.8798 2.6392 -0.4120
C 2.0690 2.4675 0.6917
C 0.1450 2.0041 -0.7029
H -3.1810 1.4964 1.1770
C -1.3425 1.7899 -0.8354
C 0.4218 -3.1659 -0.6638
C 2.3778 1.9811 -1.6419
N -0.9256 -3.0892 -0.1596
H -2.7154 -2.7296 1.7346
H 1.8524 -0.6586 0.0425
H 2.6145 -1.0888 1.5802
C 2.9157 2.2962 -0.4008
H 0.8477 -0.9854 1.4746
C -1.7804 0.5269 -0.1302

## CSCNc1cccc(Cl)c1, C8H10ClNS

Vibrational wavenumbers, cm⁻¹: 41, 50, 94, 129, 145, 186, 221, 240, 280, 330, 409, 436, 448, 547, 587, 609, 693, 701, 729, 784, 808, 854, 882, 909, 938, 981, 982, 1008, 1029, 1091, 1113, 1137, 1183, 1235, 1267, 1304, 1332, 1352, 1360, 1445, 1474, 1493, 1496, 1505, 1532, 1625, 1652, 3004, 3051, 3077, 3142, 3155, 3178, 3198, 3221, 3224, 3581
Zero-point energy: 433.5 kJ/mol
Entropy at 298.15 K (vibrations below 60 cm^-1 counted as 60): 448.7 J/(mol K)
Rotational constants (GHz): 1.660, 0.352, 0.304

21
CSCNc1cccc(Cl)c1 C8H10ClNS
N -0.3524 0.7435 -0.4591
H -1.9884 -0.3510 -1.2716
H -0.7607 -1.7739 0.4664
C -2.5601 2.7498 0.6380
H -3.0748 3.6987 0.5103
C 2.9233 -0.9204 -0.3001
C 1.2670 -2.4393 0.4794
C 2.5990 -2.1751 0.2134
S -2.7578 1.8345 -0.9016
H -2.0704 0.0049 0.4595
Cl 0.8201 -3.9905 1.1116
C 0.2616 -1.5064 0.2505
C -1.7573 0.3989 -0.5074
H -0.0975 1.4124 -1.1692
H 3.3528 -2.9242 0.3981
H 3.9556 -0.6868 -0.5192
H 2.2147 1.0046 -0.9193
H -3.0127 2.2060 1.4640
C 1.9467 0.0314 -0.5300
C 0.6003 -0.2495 -0.2556
H -1.5089 2.9326 0.8419

## CSCNc1cccc(F)c1, C8H10FNS

Vibrational wavenumbers, cm⁻¹: 31, 46, 86, 164, 175, 223, 243, 273, 340, 421, 458, 472, 490, 521, 611, 622, 687, 692, 740, 757, 773, 852, 868, 902, 951, 974, 979, 1010, 1018, 1100, 1122, 1177, 1202, 1251, 1298, 1311, 1344, 1354, 1364, 1452, 1476, 1482, 1493, 1536, 1552, 1647, 1668, 3038, 3068, 3121, 3126, 3148, 3193, 3195, 3222, 3227, 3619
Zero-point energy: 437.6 kJ/mol
Entropy at 298.15 K (vibrations below 60 cm^-1 counted as 60): 433.9 J/(mol K)
Rotational constants (GHz): 2.013, 0.483, 0.445

21
CSCNc1cccc(F)c1 C8H10FNS
S 1.4068 0.7177 2.2010
C -1.5300 1.1601 -2.5235
H 1.3540 1.3917 -0.7510
C 1.8546 -0.5389 0.9564
N 0.7882 -1.0862 0.1713
C -0.3317 1.6657 -2.0356
H 2.5879 -0.0555 0.3136
C 0.4413 0.9553 -1.1247
H 0.2711 -1.8191 0.6256
H -2.1445 1.7015 -3.2255
C -1.9250 -0.0834 -2.0637
H -0.5375 -0.6330 2.6643
H -1.5426 -1.7951 -0.8532
C 0.0220 -0.3036 -0.6864
C 0.3329 -0.2985 3.2260
H 2.3500 -1.3633 1.4654
F -3.0825 -0.6027 -2.5101
C -1.1864 -0.8226 -1.1645
H -0.0072 0.3251 4.0483
H 0.8727 -1.1535 3.6300
H 0.0059 2.6384 -2.3638

## CSCNc1cccc(N)c1, C8H12N2S

Vibrational wavenumbers, cm⁻¹: 32, 45, 80, 160, 175, 222, 227, 269, 282, 351, 407, 448, 477, 494, 536, 593, 604, 665, 681, 695, 741, 757, 773, 839, 852, 891, 971, 973, 976, 1009, 1024, 1094, 1120, 1143, 1182, 1237, 1256, 1306, 1325, 1353, 1358, 1370, 1470, 1478, 1491, 1496, 1528, 1556, 1648, 1660, 1671, 3037, 3064, 3120, 3123, 3146, 3171, 3182, 3195, 3199, 3563, 3618, 3664
Zero-point energy: 502.9 kJ/mol
Entropy at 298.15 K (vibrations below 60 cm^-1 counted as 60): 443.1 J/(mol K)
Rotational constants (GHz): 1.663, 0.566, 0.485

23
CSCNc1cccc(N)c1 C8H12N2S
C -0.6566 2.5220 -1.2456
H 2.0587 -1.0582 0.0543
C -1.1798 1.9626 -0.0811
C 0.6786 0.4146 0.0196
H 2.1214 0.5912 -1.5686
C 0.5261 2.0161 -1.7716
N 1.3989 -0.5954 0.6554
C 0.8249 -1.4332 1.6622
S -0.5853 -2.4872 1.1685
C 1.1958 0.9712 -1.1562
H 0.9318 2.4463 -2.6767
H -1.1696 3.3414 -1.7304
C -0.5111 0.9107 0.5475
H -2.8517 1.8196 1.0568
H 1.6112 -2.0789 2.0483
C 0.2382 -3.4474 -0.1103
H 0.4499 -0.8326 2.4893
H 0.5709 -2.8036 -0.9221
H -0.4925 -4.1493 -0.5037
H -2.9545 2.9335 -0.1680
H 1.0796 -4.0044 0.2992
H -0.9403 0.4798 1.4407
N -2.3445 2.4814 0.4925

## CSCNc1cccc(S(C)(=O)=O)c1, C9H13NO2S2

Vibrational wavenumbers, cm⁻¹: 25, 38, 41, 72, 113, 130, 173, 185, 217, 241, 262, 278, 311, 325, 361, 428, 435, 474, 488, 509, 542, 596, 613, 684, 695, 697, 753, 775, 804, 860, 882, 909, 938, 975, 976, 980, 990, 1007, 1019, 1094, 1111, 1135, 1185, 1189, 1252, 1284, 1318, 1324, 1351, 1357, 1360, 1377, 1456, 1459, 1464, 1476, 1486, 1494, 1508, 1545, 1633, 1652, 3037, 3058, 3070, 3120, 3127, 3147, 3165, 3168, 3174, 3199, 3220, 3221, 3614
Zero-point energy: 560.0 kJ/mol
Entropy at 298.15 K (vibrations below 60 cm^-1 counted as 60): 512.5 J/(mol K)
Rotational constants (GHz): 0.877, 0.338, 0.281

27
CSCNc1cccc(S(C)(=O)=O)c1 C9H13NO2S2
H -2.0785 -1.7480 -2.6612
C -0.7083 0.3717 0.3827
H 1.5339 4.1616 0.6028
S -0.0502 2.7425 1.5207
C -0.2111 -1.7625 1.3754
H 2.2774 2.6357 1.1673
O -1.1393 3.2566 0.7424
C -1.5687 -1.0407 -2.0104
H 0.8150 0.7683 3.4039
C 0.3472 -1.1341 2.4772
H 1.6867 -1.7833 -3.6277
C -0.1366 0.9794 1.4945
H 1.0614 -2.3901 -2.0913
H -0.2448 -2.8441 1.3323
C 0.7812 -1.9841 -3.0615
H 1.3526 2.6711 -0.3705
C -0.7502 -1.0212 0.3154
C 0.3961 0.2553 2.5515
H -1.0937 -2.6559 -0.8152
H 0.1746 -2.7031 -3.6102
S -0.0887 -0.4197 -2.8781
N -1.3497 -1.6856 -0.7470
H -1.1183 0.9925 -0.3991
O 0.1404 3.1637 2.8773
C 1.4414 3.0781 0.6332
H -2.2147 -0.1729 -1.8893
H 0.7450 -1.7315 3.2849

## CSCNc1cccc([N+](=O)[O-])c1, C8H10N2O2S

Vibrational wavenumbers, cm⁻¹: 27, 40, 48, 87, 155, 166, 177, 200, 248, 313, 345, 401, 434, 459, 463, 547, 555, 609, 684, 686, 694, 749, 754, 804, 811, 886, 899, 911, 932, 975, 991, 1009, 1015, 1108, 1115, 1132, 1191, 1251, 1281, 1314, 1343, 1357, 1366, 1387, 1453, 1476, 1483, 1492, 1528, 1546, 1593, 1639, 1674, 3038, 3067, 3122, 3125, 3148, 3200, 3214, 3222, 3247, 3623
Zero-point energy: 465.4 kJ/mol
Entropy at 298.15 K (vibrations below 60 cm^-1 counted as 60): 472.1 J/(mol K)
Rotational constants (GHz): 1.539, 0.337, 0.306

23
CSCNc1cccc([N+](=O)[O-])c1 C8H10N2O2S
C -0.9675 -1.2082 0.0635
H -0.5715 -2.2071 -0.0320
H 4.0845 -0.3573 -0.7579
H 3.4946 -0.4268 -2.4260
S 2.2228 -1.8653 -1.0580
H -3.8326 0.5342 -0.5553
H 2.8085 -1.5297 1.2477
O -1.7982 3.5691 0.7407
H 2.5967 0.5118 -1.2306
C 1.8662 -1.5743 0.7055
N -2.5450 2.6898 0.3350
O -3.7076 2.8643 0.0041
C -2.0067 1.3251 0.2384
C -2.8223 0.3171 -0.2516
H -2.8738 -1.7687 -0.7178
C -0.1674 -0.1754 0.5643
H 1.6741 0.4436 1.1112
C 3.1932 -0.3858 -1.3827
N 1.1216 -0.3921 1.0287
H 1.3328 -2.4626 1.0401
C -2.2759 -0.9560 -0.3322
C -0.7031 1.1129 0.6430
H -0.1234 1.9413 1.0221